Geometry (calculated, isolated molecules, Å, at the energy minimum)

**CSc1cccc(C(=O)CO)c1, C9H10O2S**

22
C9H10O2S
C -0.4442 0.5341 -0.2334
C -2.3974 2.4824 -1.3885
C 0.4272 -0.4838 0.1648
S -1.6970 2.9876 0.1848
C -0.6241 1.6528 0.5702
H -2.9487 1.5499 -1.2936
O 1.4760 -3.8212 -1.2625
C 0.9463 0.7382 2.1683
C 0.5751 -1.6636 -0.7250
C 1.1234 -0.3856 1.3658
H -3.0865 3.2755 -1.6674
H -0.9632 0.4135 -1.1719
C 0.0824 1.7470 1.7781
C 1.4678 -2.8119 -0.2975
H 1.7983 -1.1680 1.6810
H 2.4797 -2.4285 -0.1350
H 1.4822 0.8242 3.1026
H -1.6291 2.3921 -2.1526
H 0.8881 -3.5107 -1.9648
O -0.0051 -1.7433 -1.7917
H -0.0554 2.6159 2.4080
H 1.1040 -3.1964 0.6604

Rotational constants (GHz): 1.604, 0.439, 0.346

**CSc1cccc(C(=O)C[N+](=O)[O-])c1, C9H9NO3S**

23
C9H9NO3S
C -0.1687 0.3946 -0.0265
C -3.1070 0.2806 -0.5558
H -2.8422 -0.7011 -0.1688
C 1.8850 1.0503 1.0784
C -0.1963 2.1251 1.6450
C 1.9944 -0.7369 -0.6219
H -0.6873 -0.2143 -0.7513
H 1.9796 -2.4779 -1.8495
C 1.2516 -1.7646 -1.4760
H 1.6854 2.6085 2.5372
O 0.6741 -3.0207 0.3739
O 3.2044 -0.7415 -0.6423
H -0.7457 2.8498 2.2314
S -2.6120 1.5851 0.5757
N 0.2657 -2.5449 -0.6704
H -4.1890 0.3565 -0.6283
H -2.6776 0.4253 -1.5446
H 0.7031 -1.3042 -2.2919
C 1.2092 0.2520 0.1583
C -0.8813 1.3299 0.7200
O -0.8694 -2.6609 -1.1111
H 2.9502 0.9228 1.2012
C 1.1739 1.9863 1.8171

Rotational constants (GHz): 0.807, 0.501, 0.339

**CSc1cccc(C(=O)Cc2ccccc2)c1, C15H14OS**

31
C15H14OS
C 0.1534 -0.9699 -1.7206
H -2.9227 -0.8260 2.7734
H -0.7260 1.6778 -1.6313
C -0.7500 -1.0031 -0.6552
C 2.0325 1.4520 0.3488
C -1.3611 -2.1995 -0.2892
H -0.0014 -4.2217 -2.6498
C 1.4745 2.1227 2.5977
C -2.3339 -0.7509 1.8626
H -1.1577 2.5674 0.5096
H 0.8056 2.3966 -2.1445
H 1.1384 -2.0851 -3.2535
C 0.8448 0.2946 -2.1149
C 0.3587 1.6118 -1.5352
H -1.5653 -4.2891 -0.7479
O 1.7833 0.2751 -2.8863
S -2.4703 -2.3557 1.0665
C 0.4323 -2.1313 -2.4375
H 3.3872 1.3484 2.0050
H -1.3006 -0.5275 2.1209
C 0.7504 1.7888 -0.0856
C -1.0886 -3.3577 -1.0243
H 1.7545 2.2496 3.6337
H -0.9482 -0.1017 -0.0972
C 0.1970 2.4678 2.1713
C 2.3913 1.6164 1.6819
C -0.2030 -3.3179 -2.0924
H -2.7443 0.0423 1.2411
C -0.1607 2.2994 0.8379
H -0.5206 2.8676 2.8743
H 2.7506 1.0587 -0.3594

Rotational constants (GHz): 0.544, 0.350, 0.240